**Bond dissociation enthalpy by substituent, calculated (gas phase, 298.15 K, ±2 kJ/mol)**

| substituent | molecule | product | bond dissociation enthalpy (kJ/mol) |
| --- | --- | --- | --- |
| dimethylamino | CN(C)CC(=O)N(C)C[Si](C)(C)C | [CH2]N(C)C + CN([C]=O)C[Si](C)(C)C | 322 |
| amino | CN(C[Si](C)(C)C)C(=O)CN | CN([C]=O)C[Si](C)(C)C + [CH2]N | 329 |
| mercapto | CN(C[Si](C)(C)C)C(=O)CS | CN([C]=O)C[Si](C)(C)C + [CH2]S | 330 |
| allyl | C=CCCC(=O)N(C)C[Si](C)(C)C | [CH2]CC=C + CN([C]=O)C[Si](C)(C)C | 359 |
| H | CC(=O)N(C)C[Si](C)(C)C | [CH3] + CN([C]=O)C[Si](C)(C)C | 359 |
| aminomethyl | CN(C[Si](C)(C)C)C(=O)CCN | CN([C]=O)C[Si](C)(C)C + [CH2]CN | 366 |

| substituent | molecule | product | bond dissociation enthalpy (kJ/mol) |
| --- | --- | --- | --- |
| 4-chlorophenyl | OB(O)CCc1ccc(Cl)cc1 | OB(O)C[CH]c1ccc(Cl)cc1 + [H] | 358 |
| cyano | N#CCCB(O)O | N#C[CH]CB(O)O + [H] | 383 |
| 2-hydroxyethyl | OCCCCB(O)O | OCC[CH]CB(O)O + [H] | 399 |
| methylsulfinyl | CS(=O)CCB(O)O | CS(=O)[CH]CB(O)O + [H] | 402 |
| methoxymethyl | COCCCB(O)O | COC[CH]CB(O)O + [H] | 406 |
| bromo | OB(O)CCBr | OB(O)C[CH]Br + [H] | 409 |
| H | CCB(O)O | [CH2]CB(O)O + [H] | 416 |